## Enthalpies of isomers (calculated, gas phase, 298.15 K)

### C5H8O3 (±0.18 kcal/mol)

isomer: enthalpy above the lowest of these (kcal/mol)
- COC(=O)/C=C(/C)O: 0.0
- COC(=O)/C=C(\C)O: 9.0

### C15H18O (±0.7 kcal/mol)

- C=C/C=C(/C(=O)C(C)C)c1ccc(C)cc1: 0.0
- C=C/C=C(\C(=O)C(C)(C)C)c1ccccc1: 3.1
- CC(=O)Cc1cccc(/C=C/C2CCC2)c1: 9.5

### C8H10FNO2S (±0.6 kcal/mol)

- CS(=O)(=O)c1ccccc1[C@@H](N)F: 0.0
- Cc1cccc(S(=O)(=O)NCF)c1: 0.9
- CS(=O)(=O)c1cccc(NCF)c1: 4.1
- CCNS(=O)(=O)c1cccc(F)c1: 4.8
- CS(=O)(=O)CNc1cccc(F)c1: 6.8
- CS(=O)(=O)c1ccc(F)cc1CN: 7.2

### C15H13NO (±0.3 kcal/mol)

- N#Cc1ccc(/C=C/C=C/C=C/[C@@H]2CO2)cc1: 0.0
- N#Cc1ccc(/C=C/C=C\C=C\[C@@H]2CO2)cc1: 1.1
- N#Cc1ccc(\C=C/C=C/C=C/[C@@H]2CO2)cc1: 2.5
- N#Cc1ccc(/C=C/C=C\C=C/[C@@H]2CO2)cc1: 2.8

### C9H13FO2 (±0.2 kcal/mol)

- C=C[C@@H](CF)O/C=C\CC(C)=O: 0.0
- C=C[C@@H](CF)O/C=C/CC(C)=O: 0.0

### C13H11N (±0.6 kcal/mol)

- C1=C[C@@H]2C(=C1)C=C[C@H]2c1ccncc1: 0.0
- C=C[C@@H]1[C@@H]2[C@@H](c3ccc(C#N)cc3)[C@H]12: 28.8

### C7H9ClN2 (±0.5 kcal/mol)

- NCc1ccc(N)cc1Cl: 0.0
- Cl[C@@H]1CCCc2[nH]ncc21: 6.1
- CN(CCl)c1ccncc1: 10.8
- CNCc1cccnc1Cl: 12.5

### C7H10N2O (±0.2 kcal/mol)

- C#C[C@@H]1NC(=O)[C@H]1N(C)C: 0.0
- C#C[C@@H]1NC(=O)[C@@H]1N(C)C: 1.4